Isomers, computed (isolated molecules, 298.15 K)

C11H11NO (±2 kJ/mol):

isomer: enthalpy above the lowest of these (kJ/mol)
Nc1ccc2cccc(CO)c2c1: 0.0
Nc1cccc2ccc(CO)cc12: 3.3
NCc1cccc2ccc(O)cc12: 5.3
COc1ccc2cccc(N)c2c1: 27.8
C=Cc1cc2cccc(CO)c2[nH]1: 56.0
C=Cc1cccc2cc(CO)[nH]c12: 69.6

C14H18O (±3 kJ/mol):

CC(=O)[C@H]1CCC[C@@H](c2ccccc2)C1: 0.0
Cc1ccc([C@H](C=O)CC2CCC2)cc1: 119.2
c1ccc([C@H]2CCC[C@@H](C3CC3)O2)cc1: 122.4
C=C(/C=C/c1ccc(OC)cc1)C(C)C: 150.2
Cc1ccc(/C(=C\CCO)C2CC2)cc1: 165.0
COc1ccc([C@H]2CC[C@@H]2C2CC2)cc1: 225.2
C=C[C@H](C[C@@H](C=C)c1ccco1)C(=C)C: 262.0
COc1ccc([C@@H]2[C@H]3[C@H](C(C)C)[C@@H]23)cc1: 267.6

C5H11FO2S (±0.8 kJ/mol):

COC[C@H](F)C[S@](C)=O: 0.0
COC[C@H](F)C[S@@](C)=O: 0.3

C5H6N4O3 (±0.9 kJ/mol):

N[C@H]1O[C@@H]1NC(=O)c1ncno1: 0.0
N[C@H]1O[C@H]1NC(=O)c1ncno1: 2.3